# Enthalpies of homolysis, computed (gas phase, 298.15 K, some bonds left out, from a machine-learned potential, ±0.5 kcal/mol)

## N#CCCC(O)(O)Cc1ccccc1

bond	radicals formed	enthalpy of homolysis (kcal/mol)
C-C	N#CCC[C](O)O + [CH2]c1ccccc1	78.6
C-C	[CH2]C#N + [CH2]C(O)(O)Cc1ccccc1	85.2
C-C	[CH2]CC#N + O[C](O)Cc1ccccc1	91.5
C-H	N#CCCC(O)(O)[CH]c1ccccc1 + [H]	91.6
C-H	N#C[CH]CC(O)(O)Cc1ccccc1 + [H]	92.9
C-O	N#CCC[C](O)Cc1ccccc1 + [OH]	99.8
C-H	N#CC[CH]C(O)(O)Cc1ccccc1 + [H]	101.6
C-C	[CH2]C(O)(O)CCC#N + [c]1ccccc1	105.3
O-H	N#CCCC([O])(O)Cc1ccccc1 + [H]	107.8
C-H	N#CCCC(O)(O)Cc1[c]cccc1 + [H]	112.5
C-H	N#CCCC(O)(O)Cc1c[c]ccc1 + [H]	112.7
C-H	N#CCCC(O)(O)Cc1cc[c]cc1 + [H]	112.9
C-C	[C]#N + [CH2]CC(O)(O)Cc1ccccc1	120.9

## C=C(C)COC(=O)C=CSC

bond	radicals formed	enthalpy of homolysis (kcal/mol)
C-S	C=C(C)COC(=O)C=C[S] + [CH3]	71.9
C-O	[CH2]C(=C)C + CSC=CC([O])=O	77.4
C-H	C=C(C)[CH]OC(=O)C=CSC + [H]	86.6
C-H	[CH2]C(=C)COC(=O)C=CSC + [H]	89.4
C-S	[CH]=CC(=O)OCC(=C)C + C[S]	89.7
C-H	[CH2]SC=CC(=O)OCC(=C)C + [H]	96.1
C-C	C=[C]C + [CH2]OC(=O)C=CSC	98.9
C-O	C=C(C)C[O] + CSC=C[C]=O	100.7
C-C	C=[C]COC(=O)C=CSC + [CH3]	101.5
C-H	C=C(C)COC(=O)C=[C]SC + [H]	106.9
C-C	C=C(C)CO[C]=O + [CH]=CSC	108.9
C-H	[CH]=C(C)COC(=O)C=CSC + [H]	112.5
C-H	C=C(C)COC(=O)[C]=CSC + [H]	112.9

## CS(=O)(=O)c1ccc(N)cc1

bond	radicals formed	enthalpy of homolysis (kcal/mol)
C-S	[CH3] + Nc1ccc([S](=O)=O)cc1	71.4
C-S	C[S](=O)=O + Nc1cc[c]cc1	85.9
N-H	CS(=O)(=O)c1ccc([NH])cc1 + [H]	93.9
C-H	[CH2]S(=O)(=O)c1ccc(N)cc1 + [H]	103.9
C-N	CS(=O)(=O)c1cc[c]cc1 + [NH2]	106.3
C-H	CS(=O)(=O)c1c[c]c(N)cc1 + [H]	113.7
C-H	CS(=O)(=O)c1[c]cc(N)cc1 + [H]	114.4

## COC(=O)c1ccnc(C(C)C)n1

bond	radicals formed	enthalpy of homolysis (kcal/mol)
C-C	C[CH]c1nccc(C(=O)OC)n1 + [CH3]	77.8
C-H	COC(=O)c1ccnc([C](C)C)n1 + [H]	85.6
C-O	[CH3] + CC(C)c1nccc(C([O])=O)n1	88.5
C-C	CO[C]=O + CC(C)c1n[c]ccn1	98.2
C-H	[CH2]OC(=O)c1ccnc(C(C)C)n1 + [H]	99.4
C-C	COC(=O)c1ccn[c]n1 + C[CH]C	101.2
C-O	C[O] + CC(C)c1nccc([C]=O)n1	101.4
C-H	[CH2]C(C)c1nccc(C(=O)OC)n1 + [H]	102.4
C-H	COC(=O)c1c[c]nc(C(C)C)n1 + [H]	106.7
C-H	COC(=O)c1[c]cnc(C(C)C)n1 + [H]	116.2

## ClC1CNC(Cl)C(Cl)C1

bond	radicals formed	enthalpy of homolysis (kcal/mol)
C-Cl	ClC1C[CH]C(Cl)NC1 + [Cl]	82.1
C-Cl	[Cl] + ClC1C[CH]CNC1Cl	86.1
C-H	Cl[C]1NCC(Cl)CC1Cl + [H]	93.2
C-H	ClC1[CH]NC(Cl)C(Cl)C1 + [H]	94.6
C-H	Cl[C]1CNC(Cl)C(Cl)C1 + [H]	98.4
C-H	Cl[C]1CC(Cl)CNC1Cl + [H]	98.8
N-H	ClC1C[N]C(Cl)C(Cl)C1 + [H]	102.1

## CC(=O)c1c(N)nn(B(O)O)c1C=O

bond	radicals formed	enthalpy of homolysis (kcal/mol)
C-C	[CH3] + Nc1nn(B(O)O)c(C=O)c1[C]=O	84.2
C-H	CC(=O)c1c(N)nn(B(O)O)c1[C]=O + [H]	90.7
N-H	CC(=O)c1c([NH])nn(B(O)O)c1C=O + [H]	93.4
C-H	[CH2]C(=O)c1c(N)nn(B(O)O)c1C=O + [H]	96.0
C-C	CC(=O)c1[c]n(B(O)O)nc1N + [CH]=O	99.0
C-C	C[C]=O + Nc1[c]c(C=O)n(B(O)O)n1	104.4
C-N	CC(=O)c1[c]nn(B(O)O)c1C=O + [NH2]	110.2
B-N	CC(=O)C1=C(C=O)[N]N=C1N + O[B]O	112.4
O-H	CC(=O)c1c(N)nn(B([O])O)c1C=O + [H]	122.5
B-O	CC(=O)c1c(N)nn([B]O)c1C=O + [OH]	150.4

## FC(F)(F)c1ncccc1Br

bond	radicals formed	enthalpy of homolysis (kcal/mol)
C-Br	FC(F)(F)c1[c]cccn1 + [Br]	78.8
C-C	F[C](F)F + Brc1[c]nccc1	101.2
C-H	FC(F)(F)c1n[c]ccc1Br + [H]	108.8
C-H	FC(F)(F)c1nc[c]cc1Br + [H]	113.7
C-H	FC(F)(F)c1ncc[c]c1Br + [H]	113.9
C-F	[F] + F[C](F)c1ncccc1Br	118.6

## CC(=O)CCC(=O)OC(C)CF

bond	radicals formed	enthalpy of homolysis (kcal/mol)
C-C	[CH2]C(C)=O + [CH2]C(=O)OC(C)CF	82.6
C-C	C[C]=O + [CH2]CC(=O)OC(C)CF	85.1
C-C	[CH3] + CC(CF)OC(=O)CC[C]=O	85.5
C-C	CC(=O)CCC(=O)O[CH]CF + [CH3]	89.9
C-C	C[CH]OC(=O)CCC(C)=O + [CH2]F	90.1
C-O	CC(=O)CCC([O])=O + C[CH]CF	90.7
C-H	CC(=O)[CH]CC(=O)OC(C)CF + [H]	93.6
C-C	[CH2]CC(C)=O + CC(CF)O[C]=O	95.4
C-H	CC(=O)C[CH]C(=O)OC(C)CF + [H]	95.7
C-H	[CH2]C(=O)CCC(=O)OC(C)CF + [H]	96.1
C-H	C[C](CF)OC(=O)CCC(C)=O + [H]	99.7
C-H	CC(=O)CCC(=O)OC(C)[CH]F + [H]	100.4
C-O	CC(=O)CC[C]=O + CC([O])CF	102.0
C-H	[CH2]C(CF)OC(=O)CCC(C)=O + [H]	103.0
C-F	[CH2]C(C)OC(=O)CCC(C)=O + [F]	112.4